## Computed heats of reaction (isolated molecules, 298.15 K, ±0.4 to 1.1 kcal/mol)

reaction	type	ΔH (kcal/mol)	ΔG (kcal/mol)
Fc1cccc(C(Cl)CCCc2ccccc2)c1 ⇌ Fc1cccc(C=CCCc2ccccc2)c1 + Cl	reverse of the addition of hydrogen chloride to the C=C bond	12.2	0.8
CCCC(C)(Cl)CC1CC1 + Cl ⇌ CCCC(C)CC1CC1 + ClCl	reverse of the chlorination of a saturated carbon	34.1	32.5
O=C=CCCl + Cl ⇌ CC=C=O + ClCl	reverse of the chlorination of a saturated carbon	27.7	27.3
O=C(CCl)c1ccc(Cc2ccccc2)cc1 + Cl ⇌ CC(=O)c1ccc(Cc2ccccc2)cc1 + ClCl	reverse of the chlorination of a saturated carbon	24.2	23.2
COC1SCC(Oc2nc([N+](=O)[O-])cs2)S1 + O ⇌ COC1SCC(Oc2nccs2)S1 + O[N+](=O)[O-]	reverse of the nitration of the aromatic ring with nitric acid	25.7	24.2
O=[N+]([O-])c1occ(-c2ccccc2)c1Cc1ccccc1 + O ⇌ c1ccc(Cc2cocc2-c2ccccc2)cc1 + O[N+](=O)[O-]	reverse of the nitration of the aromatic ring with nitric acid	26.7	25.1
CC + O=CON1CCN(O)CC1 ⇌ CC(=O)ON1CCN(O)CC1 + C	reverse of the exchange of groups with methane	-8.9	-8.2
NCCC1CC1 + CS(=O)(=O)O ⇌ CS(=O)(=O)OCCC1CC1 + N	reverse of the exchange of methylsulfonyloxy for amino	-2.3	-1.0